Tautomers (computed, gas phase, 298.15 K, from a machine-learned potential, ±2 kJ/mol)

tautomer A	tautomer B	ΔH (A to B) (kJ/mol)	ΔG (A to B) (kJ/mol)	B at equilibrium (%)
CS(=O)(=O)c1ncc(C#N)[nH]1	CS(=O)(=O)c1nc(C#N)c[nH]1	0.4	-0.2	52
CC(C#N)CC=C(O)O	CC(C#N)CCC(=O)O	-106.5	-104.3	>99
C#CCN=C(O)c1cccc(CN)c1	C#CCNC(=O)c1cccc(CN)c1	-54.4	-57.5	>99
COC(=O)CC(=O)CC=CC#N	COC(=O)CC(=O)C=CCC#N	5.1	4.1	16
COC(=O)C=C(O)C=CCC#N	COC(=O)CC(=O)C=CCC#N	21.0	18.1	<1
COC(O)=CC(O)=CC=CC#N	COC(=O)CC(=O)C=CCC#N	-83.4	-84.6	>99
OC(O)=Cc1cccc(Br)c1	O=C(O)Cc1cccc(Br)c1	-87.2	-87.1	>99
C=C(O)Oc1nccc(C(C)C)n1	CC(=O)Oc1nccc(C(C)C)n1	-88.8	-93.6	>99
C=C(O)OC1=NC(=C(C)C)C=CN1	CC(=O)Oc1nccc(C(C)C)n1	-153.1	-152.0	>99
CC(=O)OC1=NC=CC(=C(C)C)N1	CC(=O)Oc1nccc(C(C)C)n1	-76.7	-72.6	>99
C=C(O)OC1=NC=CC(=C(C)C)N1	CC(=O)Oc1nccc(C(C)C)n1	-150.7	-151.7	>99
NN=c1nc[nH]c(C(F)(F)F)n1	NNc1ncnc(C(F)(F)F)n1	-67.8	-69.4	>99
NN=c1ncnc(C(F)(F)F)[nH]1	NNc1ncnc(C(F)(F)F)n1	-59.7	-62.3	>99
NN=c1nc(C(F)(F)F)nc[nH]1	NNc1ncnc(C(F)(F)F)n1	-52.1	-54.8	>99
C=C(O)Oc1nccc(C(C)(C)C)n1	CC(=O)Oc1nccc(C(C)(C)C)n1	-92.7	-96.7	>99